**Vibrations, calculated (isolated molecules, harmonic)**

**O=C(O)n1ccnc1/C=N\O, C5H5N3O3**

Harmonic vibrations (cm^-1): 55, 82, 147, 182, 229, 264, 338, 452, 524, 540, 562, 624, 645, 717, 721, 764, 781, 790, 884, 892, 899, 938, 1002, 1069, 1141, 1173, 1217, 1260, 1326, 1374, 1403, 1454, 1521, 1572, 1575, 1628, 1843, 3258, 3276, 3315, 3366, 3794
Zero-point energy: 3.074 eV
Entropy at 298.15 K (vibrations below 60 cm^-1 counted as 60): 396.1 J/(mol K)
Rotational constants (GHz): 2.078, 0.869, 0.613

**O=C(O)n1ccnn1, C3H3N3O2**

Harmonic vibrations (cm^-1): 118, 163, 230, 441, 551, 624, 671, 706, 745, 773, 811, 899, 959, 1020, 1063, 1121, 1207, 1226, 1302, 1336, 1408, 1493, 1530, 1893, 3288, 3310, 3642
Zero-point energy: 2.017 eV
Entropy at 298.15 K (vibrations below 60 cm^-1 counted as 60): 330.4 J/(mol K)
Rotational constants (GHz): 5.391, 1.792, 1.345

**O=C(O)n1cnc(O)n1, C3H3N3O3**

Harmonic vibrations (cm^-1): 110, 124, 194, 347, 407, 417, 455, 586, 616, 677, 719, 764, 770, 791, 908, 1008, 1047, 1168, 1228, 1235, 1316, 1381, 1423, 1469, 1523, 1659, 1887, 3287, 3640, 3826
Zero-point energy: 2.169 eV
Entropy at 298.15 K (vibrations below 60 cm^-1 counted as 60): 351.7 J/(mol K)
Rotational constants (GHz): 4.492, 1.184, 0.937

**O=C(O)n1cnc(O[C@@H]2CCCc3nnc(NO)nc3C2)n1, C11H13N7O4**

Harmonic vibrations (cm^-1): 19, 26, 38, 56, 95, 110, 120, 128, 138, 180, 198, 215, 240, 273, 280, 314, 344, 358, 399, 409, 422, 447, 471, 507, 517, 543, 577, 615, 617, 644, 669, 680, 712, 735, 751, 763, 770, 795, 815, 828, 857, 878, 904, 922, 939, 965, 1003, 1009, 1018, 1053, 1068, 1081, 1098, 1122, 1126, 1166, 1174, 1207, 1234, 1240, 1259, 1277, 1298, 1318, 1341, 1352, 1368, 1378, 1380, 1388, 1396, 1403, 1415, 1442, 1468, 1469, 1482, 1491, 1493, 1497, 1513, 1561, 1579, 1606, 1610, 1886, 3020, 3031, 3044, 3050, 3086, 3089, 3093, 3110, 3120, 3284, 3585, 3633, 3664
Zero-point energy: 7.275 eV
Entropy at 298.15 K (vibrations below 60 cm^-1 counted as 60): 581.7 J/(mol K)
Rotational constants (GHz): 0.444, 0.158, 0.133

**O=C(O)n1cncn1, C3H3N3O2**

Harmonic vibrations (cm^-1): 117, 160, 228, 443, 560, 633, 676, 681, 747, 772, 901, 924, 966, 1012, 1142, 1193, 1223, 1286, 1322, 1380, 1419, 1464, 1555, 1890, 3279, 3288, 3645
Zero-point energy: 2.040 eV
Entropy at 298.15 K (vibrations below 60 cm^-1 counted as 60): 330.1 J/(mol K)
Rotational constants (GHz): 5.399, 1.792, 1.346